Bonds broken and formed (calculated, isolated molecules, 298.15 K, bond dissociation enthalpies in kcal/mol, from a machine-learned potential, ±0.5 kcal/mol)

O=CNC(=O)O + ClCl -> O=C(O)NCl + O=CCl; broken N-C in O=CNC(=O)O 102.9, Cl-Cl in ClCl 57.8; formed N-Cl in O=C(O)NCl 63.0, C-Cl in O=CCl 82.9; ΔH 160.7 - 145.9 = 14.8 kcal/mol